Geometry and vibrations (computed, gas phase, Å, at the energy minimum)

**COc1cccc([N+](=O)[O-])c1C(C)C, C10H13NO3**

27
C10H13NO3
H -0.9571 1.0978 -2.1210
C -0.6893 -2.2911 -2.0352
H 0.2542 -2.4071 -2.5702
H -1.5029 -2.2113 -2.7479
H 2.8529 -0.2920 2.4436
O 0.1158 1.9135 2.8160
C -2.2372 0.9862 0.3641
C 0.1880 0.2969 0.3778
H -2.5539 0.1410 -0.2431
C 0.2335 -0.9245 -0.3289
H 1.2058 -2.8229 -0.5927
C -0.8014 1.3925 0.0338
H -1.2930 2.7398 -1.5682
H 2.8799 -2.4357 1.1574
H 0.3695 2.1561 -1.6297
H -0.5646 2.2465 0.6644
O -0.7111 -1.0868 -1.2910
C 2.1316 -0.4987 1.6683
H -0.8535 -3.1559 -1.3911
C 2.1399 -1.6772 0.9495
C -0.6589 1.8668 -1.4143
O 2.2010 2.2513 2.3177
H -2.3267 0.7182 1.4157
N 1.1502 1.6334 2.2266
C 1.1464 0.4363 1.3747
C 1.1895 -1.8951 -0.0439
H -2.9087 1.8220 0.1673

Harmonic vibrations (cm^-1): 47, 61, 74, 92, 158, 184, 189, 200, 224, 241, 283, 290, 312, 335, 357, 428, 456, 501, 550, 564, 642, 661, 740, 749, 762, 812, 819, 894, 913, 926, 937, 979, 981, 1076, 1101, 1121, 1147, 1172, 1181, 1185, 1216, 1235, 1247, 1297, 1332, 1347, 1398, 1404, 1408, 1418, 1477, 1493, 1494, 1504, 1505, 1508, 1516, 1521, 1526, 1586, 1631, 1652, 3026, 3042, 3044, 3095, 3097, 3110, 3118, 3137, 3149, 3160, 3203, 3225, 3230
Zero-point energy: 5.994 eV
Entropy at 298.15 K (vibrations below 60 cm^-1 counted as 60): 486.2 J/(mol K)
Rotational constants (GHz): 0.984, 0.606, 0.426

**N/C=N/OC(=O)Cc1ccco1, C7H8N2O3**

20
C7H8N2O3
O 0.9666 1.8615 0.3569
C -1.7990 -1.4880 -1.6695
N -2.6893 -2.0716 -2.5304
H -0.2775 1.2353 2.6977
H 0.2300 -0.4509 2.6160
H 2.7205 -0.6630 1.4554
C 2.9989 1.0209 -0.0227
H 3.9879 0.8928 -0.4244
H -2.4914 -1.9547 -3.5074
H -3.6583 -1.9490 -2.2857
C 2.1216 1.9987 -0.3494
C -0.0356 0.4208 2.0181
O -2.4088 0.4341 1.6078
C 2.3392 0.2116 0.9592
N -2.1842 -1.0834 -0.5197
C 1.1160 0.7644 1.1500
C -1.3150 0.0928 1.2706
O -1.0188 -0.6678 0.1895
H 2.1605 2.8322 -1.0252
H -0.7632 -1.4368 -1.9870

Harmonic vibrations (cm^-1): 18, 32, 49, 51, 119, 150, 252, 304, 322, 369, 383, 435, 532, 596, 611, 612, 643, 704, 746, 788, 823, 877, 899, 916, 933, 967, 972, 987, 1030, 1105, 1130, 1173, 1187, 1243, 1253, 1298, 1303, 1335, 1369, 1425, 1459, 1551, 1640, 1649, 1717, 1835, 3073, 3128, 3159, 3258, 3269, 3293, 3578, 3700
Zero-point energy: 4.107 eV
Entropy at 298.15 K (vibrations below 60 cm^-1 counted as 60): 452.0 J/(mol K)
Rotational constants (GHz): 1.500, 0.548, 0.449

**COc1ccc(-c2ccc(CF)s2)cc1, C12H11FOS**

26
C12H11FOS
C -1.0108 2.1856 2.7918
H -4.2837 1.5944 3.0066
H -0.8552 2.9455 3.5434
H 1.1236 -3.0124 -3.9531
C 0.0128 -1.1363 -0.4751
H 2.3934 -3.4959 -2.8009
H 1.3174 1.9741 -0.6594
H 2.8261 -3.0393 -4.4621
C -0.0570 1.8323 1.8041
H -3.2810 2.4399 4.2074
H 0.5101 -2.7744 -1.7543
S -2.0835 0.3308 1.4085
H -0.6879 -1.7289 0.0982
F -3.4577 0.4476 4.4226
O 2.3563 -1.4805 -3.2908
C 2.1528 -2.8369 -3.6365
C -3.3592 1.5529 3.5808
H 2.5604 0.9079 -2.5116
C -2.1634 1.4542 2.7082
C 1.8484 0.3440 -1.9268
C 1.6262 -0.9960 -2.2538
C -0.4903 0.8264 0.9776
C 0.2246 0.1968 -0.1353
C 1.1539 0.9297 -0.8862
H 0.9239 2.2754 1.7237
C 0.6999 -1.7372 -1.5271

Harmonic vibrations (cm^-1): 36, 47, 51, 74, 100, 134, 182, 232, 254, 271, 293, 328, 401, 422, 440, 479, 521, 549, 588, 605, 642, 677, 700, 733, 763, 810, 817, 825, 847, 897, 951, 971, 977, 999, 1030, 1032, 1070, 1084, 1130, 1183, 1199, 1213, 1216, 1233, 1266, 1287, 1300, 1326, 1338, 1376, 1406, 1451, 1479, 1507, 1509, 1514, 1518, 1561, 1594, 1623, 1663, 3024, 3065, 3094, 3120, 3161, 3182, 3188, 3206, 3209, 3222, 3222
Zero-point energy: 5.481 eV
Entropy at 298.15 K (vibrations below 60 cm^-1 counted as 60): 493.2 J/(mol K)
Rotational constants (GHz): 1.907, 0.211, 0.194